Reaction energies (computed, isolated molecules, 298.15 K, ±0.9 kcal/mol):

| reaction | type | ΔH (kcal/mol) |
| --- | --- | --- |
| O=C=C(Cc1ccc(C(F)(F)F)cc1)C1CCC1 + chlorine, ClCl → O=C=C(C1CCC1)C(Cl)c1ccc(C(F)(F)F)cc1 + hydrogen chloride, Cl | chlorination of a saturated carbon | -28.5 |
| O=C=C(Cc1ccc(C(F)(F)F)cc1)C1CCC1 + nitric acid, O[N+](=O)[O-] → O=C=C(Cc1ccc(C(F)(F)F)cc1[N+](=O)[O-])C1CCC1 + water, O | nitration of the aromatic ring with nitric acid | -27.0 |
| O=C=C(Cc1ccc(C(F)(F)F)cc1)C1CCC1 + hydrogen, [H][H] → CCC(C)C(=C=O)Cc1ccc(C(F)(F)F)cc1 | opening of the four-membered ring with hydrogen | -34.7 |
| O=C=C(Cc1ccc(C(F)(F)F)cc1)C1CCC1 + methane, C → methylcyclobutane, CC1CCC1 + O=C=CCc1ccc(C(F)(F)F)cc1 | exchange of groups with methane | 5.2 |
| O=C=C(Cc1ccccc1)C1CC1 + hydrogen, [H][H] → CCCC(=C=O)Cc1ccccc1 | opening of the three-membered ring with hydrogen | -35.9 |
| O=C=C(Cc1ccccc1)C1CC1 + chlorine, ClCl → O=C=C(Cc1ccccc1Cl)C1CC1 + hydrogen chloride, Cl | chlorination of the aromatic ring | -30.3 |
| O=C=C(Cc1ccccc1)C1CC1 + chlorine, ClCl → O=C=C(C1CC1)C(Cl)c1ccccc1 + hydrogen chloride, Cl | chlorination of a saturated carbon | -30.0 |
| O=C=C(Cc1ccccc1)C1CC1 + chlorine, ClCl → O=C=C(Cc1ccccc1)C1CC1Cl + hydrogen chloride, Cl | chlorination of a saturated carbon | -29.0 |